Bond strengths, calculated (isolated molecules, 298.15 K, some bonds left out, ±0.03 eV)

COC(O)(Cc1ccc(N)cc1)C(C)=O:

bond: radicals formed | bond dissociation enthalpy (eV)
C-H: COC(O)(Cc1c[c]c(N)cc1)C(C)=O + [H] (hydrogen atom) | 4.859
C-H: COC(O)(Cc1[c]cc(N)cc1)C(C)=O + [H] (hydrogen atom) | 4.798
C-C: [CH2]C(O)(OC)C(C)=O + Nc1cc[c]cc1 | 4.522
C-N: COC(O)(Cc1cc[c]cc1)C(C)=O + [NH2] (amino radical) | 4.484
C-H: [CH2]OC(O)(Cc1ccc(N)cc1)C(C)=O + [H] (hydrogen atom) | 4.178
C-H: [CH2]C(=O)C(O)(Cc1ccc(N)cc1)OC + [H] (hydrogen atom) | 4.116
N-H: COC(O)(Cc1ccc([NH])cc1)C(C)=O + [H] (hydrogen atom) | 3.893
C-O: CO[C](Cc1ccc(N)cc1)C(C)=O + [OH] (hydroxyl radical) | 3.816
C-H: COC(O)([CH]c1ccc(N)cc1)C(C)=O + [H] (hydrogen atom) | 3.799
C-C: COC(O)([C]=O)Cc1ccc(N)cc1 + [CH3] (methyl radical) | 3.739
C-C: CO[C](O)Cc1ccc(N)cc1 + C[C]=O (acetyl radical) | 3.519
C-O: [CH3] (methyl radical) + CC(=O)C([O])(O)Cc1ccc(N)cc1 | 3.481
C-O: C[O] (methoxy radical) + CC(=O)[C](O)Cc1ccc(N)cc1 | 3.144
C-C: CO[C](O)C(C)=O + [CH2]c1ccc(N)cc1 | 2.519

CC(=O)Nc1cccc(S(=O)(=O)NCC(C)C)c1:

C-H: CC(=O)Nc1cc[c]c(S(=O)(=O)NCC(C)C)c1 + [H] (hydrogen atom) | 4.979
C-H: CC(=O)Nc1[c]c(S(=O)(=O)NCC(C)C)ccc1 + [H] (hydrogen atom) | 4.974
C-H: CC(=O)Nc1[c]ccc(S(=O)(=O)NCC(C)C)c1 + [H] (hydrogen atom) | 4.927
C-H: CC(=O)Nc1c[c]cc(S(=O)(=O)NCC(C)C)c1 + [H] (hydrogen atom) | 4.899
C-N: CC([NH])=O + CC(C)CNS(=O)(=O)c1c[c]ccc1 | 4.787
C-H: [CH2]C(C)CNS(=O)(=O)c1cccc(NC(C)=O)c1 + [H] (hydrogen atom) | 4.421
N-H: CC(=O)Nc1cccc(S(=O)(=O)[N]CC(C)C)c1 + [H] (hydrogen atom) | 4.377
C-H: [CH2]C(=O)Nc1cccc(S(=O)(=O)NCC(C)C)c1 + [H] (hydrogen atom) | 4.261
C-H: C[C](C)CNS(=O)(=O)c1cccc(NC(C)=O)c1 + [H] (hydrogen atom) | 4.220
N-H: CC(=O)[N]c1cccc(S(=O)(=O)NCC(C)C)c1 + [H] (hydrogen atom) | 4.207
C-H: CC(=O)Nc1cccc(S(=O)(=O)N[CH]C(C)C)c1 + [H] (hydrogen atom) | 4.112
C-N: CC(=O)Nc1cccc(S([NH])(=O)=O)c1 + [CH2]C(C)C | 3.927
C-C: C[CH]CNS(=O)(=O)c1cccc(NC(C)=O)c1 + [CH3] (methyl radical) | 3.869
C-C: [CH3] (methyl radical) + CC(C)CNS(=O)(=O)c1cccc(N[C]=O)c1 | 3.839
C-S: CC(=O)Nc1c[c]ccc1 + CC(C)CN[S](=O)=O | 3.684
C-C: [CH2]NS(=O)(=O)c1cccc(NC(C)=O)c1 + C[CH]C (isopropyl radical) | 3.653
C-N: C[C]=O (acetyl radical) + CC(C)CNS(=O)(=O)c1cccc([NH])c1 | 3.648
N-S: CC(=O)Nc1cccc([S](=O)=O)c1 + CC(C)C[NH] | 3.234

CC(C)(C)C1CN(O)CCO1:

C-H: [CH2]C(C)(C)C1CN(O)CCO1 + [H] (hydrogen atom) | 4.396
C-H: CC(C)(C)C1CN(O)C[CH]O1 + [H] (hydrogen atom) | 4.137
C-H: CC(C)(C)C1CN(O)[CH]CO1 + [H] (hydrogen atom) | 4.108
C-H: CC(C)(C)[C]1CN(O)CCO1 + [H] (hydrogen atom) | 4.091
C-C: [CH3] (methyl radical) + C[C](C)C1CN(O)CCO1 | 3.773
C-C: C[C](C)C (tert-butyl radical) + ON1C[CH]OCC1 | 3.625
O-H: CC(C)(C)C1CN([O])CCO1 + [H] (hydrogen atom) | 3.192
N-O: CC(C)(C)C1C[N]CCO1 + [OH] (hydroxyl radical) | 2.651